Calculated positions (Å) and forces (kcal/mol/Å, ±0.2), one bond to hydrogen stretched or pressed. Atoms in the order of the SMILES, hydrogens last

molecule	bond	relaxed length (Å)	length (Å)	force on H, away from its neighbour (kcal/mol/Å)	energy above the relaxed shape (kcal/mol)
CC(C)CC(=O)/C=C(\O)C(N)=O	C2–H16	1.094	1.203	-58.5	3.6

CC(C)CC(=O)/C=C(\O)C(N)=O

atom x y z Fx Fy Fz
C1 1.059 -2.014 1.175 -0.6 1.8 1.2
C2 1.770 -0.881 0.447 -8.2 43.7 26.0
C3 3.270 -1.133 0.382 0.0 1.5 1.3
C4 1.214 -0.703 -0.974 0.0 2.4 1.3
C5 -0.250 -0.371 -0.965 -1.1 0.5 0.1
O6 -1.091 -1.203 -1.331 0.7 0.2 0.0
C7 -0.655 0.937 -0.479 -0.3 0.0 -0.2
C8 -1.969 1.253 -0.405 1.4 0.0 0.2
O9 -2.952 0.429 -0.758 -0.8 -0.6 -0.4
C10 -2.414 2.598 0.104 -0.1 0.5 0.3
N11 -3.755 2.747 0.140 0.4 0.2 0.0
O12 -1.612 3.446 0.446 -0.6 -0.6 -0.2
H13 -0.012 -1.832 1.266 0.5 -0.2 -0.1
H14 1.191 -2.955 0.636 0.2 0.5 -0.4
H15 1.467 -2.141 2.177 0.0 0.1 0.0
H16 1.581 0.141 1.053 9.1 -49.7 -29.5
H17 3.479 -2.052 -0.169 -0.7 0.2 0.1
H18 3.790 -0.315 -0.115 0.0 0.2 -0.2
H19 3.687 -1.241 1.383 0.0 -0.1 -0.1
H20 1.755 0.106 -1.472 -0.3 -0.4 0.2
H21 1.349 -1.621 -1.545 0.3 -0.4 0.5
H22 0.067 1.675 -0.170 -0.2 0.0 -0.1
H23 -2.497 -0.399 -1.072 0.0 0.2 0.2
H24 -4.135 3.616 0.465 0.2 -0.2 -0.1
H25 -4.355 2.003 -0.164 0.0 0.2 0.0